Conformers, calculated (gas phase, atoms numbered as in the SMILES, hydrogens last, machine-learned potential, ±0.4 kJ/mol):

C=C(C)[C@@H](O)C(=O)CNC(C)=O

conformer: shape | energy above the lowest (kJ/mol)
1: C1-C2-C4-O5 127°; C2-C4-O5-H19 127°; C2-C4-C6-O7 -125°; C4-C6-C8-N9 174°; C6-C8-N9-C10 -171°; hydrogen bond O5-H···O7 2.00 Å | 0.00
2: C1-C2-C4-O5 -16°; C2-C4-O5-H19 160°; C2-C4-C6-O7 94°; C4-C6-C8-N9 -129°; C6-C8-N9-C10 58°; hydrogen bond O5-H···O12 1.91 Å | 0.28
3: C1-C2-C4-O5 121°; C2-C4-O5-H19 121°; C2-C4-C6-O7 -122°; C4-C6-C8-N9 -170°; C6-C8-N9-C10 71°; hydrogen bond O5-H···O7 1.99 Å | 0.64
4: C1-C2-C4-O5 123°; C2-C4-O5-H19 120°; C2-C4-C6-O7 -117°; C4-C6-C8-N9 30°; C6-C8-N9-C10 66°; hydrogen bond O5-H···O7 1.97 Å | 7.28

N#Cc1ccc(COC(=O)OCC2CCC2)cc1

1: C5-C6-C7-O8 77°; C6-C7-O8-C9 81°; C7-O8-C9-O10 4°; O8-C9-O11-C12 -179°; C9-O11-C12-C13 180° | 0.00
2: C5-C6-C7-O8 79°; C6-C7-O8-C9 82°; C7-O8-C9-O10 4°; O8-C9-O11-C12 -178°; C9-O11-C12-C13 82° | 0.54
3: C5-C6-C7-O8 -131°; C6-C7-O8-C9 76°; C7-O8-C9-O10 5°; O8-C9-O11-C12 179°; C9-O11-C12-C13 -177° | 1.10
4: C5-C6-C7-O8 79°; C6-C7-O8-C9 82°; C7-O8-C9-O10 4°; O8-C9-O11-C12 -178°; C9-O11-C12-C13 100° | 1.38
5: C5-C6-C7-O8 81°; C6-C7-O8-C9 84°; C7-O8-C9-O10 4°; O8-C9-O11-C12 -177°; C9-O11-C12-C13 83° | 2.17